Computed isomers (isolated molecules, 298.15 K, from a machine-learned potential, ±0.01 eV)

**C7H9BO3S2**

isomer,ΔH relative to the lowest isomer listed (eV)
C#C[C@@]1(O)C[C@@H](B(O)O)[C@H]2S[C@H]2S1,0.000
C#C[C@@]1(O)C[C@@H](B(O)O)[C@@H]2S[C@@H]2S1,0.166
C#C[C@@]1(O)C[C@@H](B(O)O)[C@@H]2S[C@H]2S1,1.006

**C7H16Cl2N2Si**

isomer,ΔH relative to the lowest isomer listed (eV)
CN1CN[C@@H](Cl)[C@@]1(Cl)[Si](C)(C)C,0.000
CN1CN[C@@H](Cl)[C@]1(Cl)[Si](C)(C)C,0.183